Reaction enthalpies from bond strengths (calculated, gas phase, 298.15 K, bond dissociation enthalpies in kJ/mol, ±2 kJ/mol)

COCCCCN(C)C + OO -> COCC(O)CCN(C)C + O
Broken: C-H in COCCCCN(C)C 419.0, O-O in OO 209.5
Formed: C-O in COCC(O)CCN(C)C 415.0, H-O in O 496.4
ΔH = 628.5 - 911.4 = -282.9 kJ/mol